Calculated positions (Å), relaxed molecules. Atoms in the order of the SMILES, hydrogens last

Positions:
C1 0.996 -3.304 2.463
C2 0.482 -2.365 1.661
C3 1.219 -1.758 0.559
C4 0.713 -0.834 -0.230
C5 0.202 0.091 -0.999
C6 0.294 1.564 -0.708
C7 -1.077 2.228 -0.658
N8 -1.723 2.147 -1.966
H9 2.008 -3.662 2.327
H10 0.416 -3.732 3.267
H11 -0.533 -2.020 1.811
H12 2.236 -2.099 0.389
H13 -0.338 -0.198 -1.893
H14 0.887 2.049 -1.490
H15 0.816 1.720 0.237
H16 -1.703 1.698 0.060
H17 -0.959 3.254 -0.293
H18 -1.255 2.759 -2.622
H19 -2.681 2.462 -1.910

Bonds of each atom but hydrogen, with their lengths:
C1: C2 1.338, H9 1.082, H10 1.080
C2: C1 1.338, C3 1.458, H11 1.082
C3: C2 1.458, C4 1.316, H12 1.086
C4: C3 1.316, C5 1.307
C5: C4 1.307, C6 1.504, H13 1.084
C6: C5 1.504, C7 1.524, H14 1.095, H15 1.091
C7: C6 1.524, N8 1.461, H16 1.090, H17 1.095
N8: C7 1.461, H18 1.012, H19 1.010

Double bonds: C1=C2, C3=C4, C4=C5

SMILES: C=CC=C=CCCN

Positions:
C1 -3.328 1.128 -0.472
C2 -2.219 1.063 -0.002
C3 -0.859 0.903 0.507
C4 -0.058 -0.089 -0.362
N5 0.110 0.498 -1.666
O6 -0.738 -1.344 -0.390
C7 1.284 -0.361 0.292
C8 2.382 0.292 -0.094
C9 1.298 -1.359 1.412
H10 -4.312 1.214 -0.862
H11 -0.340 1.861 0.509
H12 -0.898 0.528 1.529
H13 -0.793 0.737 -2.057
H14 0.552 -0.172 -2.281
H15 -1.643 -1.169 -0.666
H16 2.352 1.011 -0.899
H17 3.326 0.110 0.400
H18 0.590 -1.088 2.196
H19 2.291 -1.417 1.851
H20 1.006 -2.344 1.054

Bonds of each atom but hydrogen, with their lengths:
C1: C2 1.206, H10 1.062
C2: C1 1.206, C3 1.461
C3: C2 1.461, C4 1.543, H11 1.090, H12 1.089
C4: C3 1.543, N5 1.440, O6 1.428, C7 1.517
N5: C4 1.440, H13 1.013, H14 1.011
O6: C4 1.428, H15 0.962
C7: C4 1.517, C8 1.335, C9 1.500
C8: C7 1.335, H16 1.080, H17 1.081
C9: C7 1.500, H18 1.091, H19 1.087, H20 1.088

Double bond: C7=C8
Triple bond: C1#C2

SMILES: C#CC[C@](N)(O)C(=C)C

Positions:
C1 2.181 0.008 0.870
C2 1.090 -0.638 1.714
C3 -0.040 -1.228 0.867
C4 -0.757 -0.192 0.061
O5 -1.338 0.726 0.880
C6 -0.810 -0.158 -1.283
Si7 -1.660 1.113 -2.308
H8 2.606 -0.709 0.167
H9 2.989 0.383 1.497
H10 1.786 0.843 0.293
H11 1.517 -1.438 2.320
H12 0.670 0.095 2.402
H13 0.354 -1.985 0.190
H14 -0.768 -1.709 1.523
H15 -1.799 1.383 0.348
H16 -0.288 -0.964 -1.783
H17 -2.666 0.512 -3.205
H18 -2.362 2.075 -1.420
H19 -0.708 1.882 -3.132

Bonds of each atom but hydrogen, with their lengths:
C1: C2 1.523, H8 1.090, H9 1.089, H10 1.089
C2: C1 1.523, C3 1.530, H11 1.091, H12 1.090
C3: C2 1.530, C4 1.496, H13 1.089, H14 1.092
C4: C3 1.496, O5 1.361, C6 1.345
O5: C4 1.361, H15 0.963
C6: C4 1.345, Si7 1.841, H16 1.083
Si7: C6 1.841, H17 1.476, H18 1.486, H19 1.475

Double bond: C4=C6

SMILES: CCC/C(O)=C/[SiH3]

Positions:
C1 1.724 2.025 0.889
C2 1.490 0.767 1.261
C3 0.185 0.284 1.824
N4 0.308 -0.222 3.194
C5 -0.447 -0.816 0.975
C6 -0.679 -0.405 -0.477
C7 -1.686 -1.304 -1.141
C8 -2.782 -0.876 -1.766
C9 0.598 -0.506 -1.314
C10 0.731 0.481 -2.440
O11 1.422 -1.368 -1.105
H12 0.951 2.781 0.965
H13 2.685 2.335 0.507
H14 2.277 0.022 1.175
H15 -0.506 1.131 1.854
H16 0.881 -1.058 3.194
H17 0.792 0.456 3.768
H18 0.194 -1.702 0.985
H19 -1.396 -1.089 1.438
H20 -1.048 0.623 -0.528
H21 -1.467 -2.366 -1.095
H22 -3.018 0.179 -1.824
H23 -3.473 -1.567 -2.227
H24 -0.182 0.492 -3.034
H25 1.584 0.228 -3.062
H26 0.863 1.477 -2.016

Bonds of each atom but hydrogen, with their lengths:
C1: C2 1.333, H12 1.084, H13 1.080
C2: C1 1.333, C3 1.501, H14 1.087
C3: C2 1.501, N4 1.466, C5 1.527, H15 1.094
N4: C3 1.466, H16 1.014, H17 1.012
C5: C3 1.527, C6 1.527, H18 1.094, H19 1.091
C6: C5 1.527, C7 1.504, C9 1.530, H20 1.093
C7: C6 1.504, C8 1.332, H21 1.085
C8: C7 1.332, H22 1.083, H23 1.081
C9: C6 1.530, C10 1.503, O11 1.211
C10: C9 1.503, H24 1.089, H25 1.086, H26 1.091
O11: C9 1.211

Double bonds: C1=C2, C7=C8, C9=O11

SMILES: C=C[C@H](N)C[C@H](C=C)C(C)=O

Positions:
N1 -0.326 0.502 -1.877
C2 0.419 -0.372 -0.976
C3 -0.167 -0.293 0.439
N4 0.314 -1.395 1.213
O5 -1.569 -0.255 0.370
C6 0.304 0.987 1.150
F7 1.633 1.094 1.176
F8 -0.164 2.078 0.527
F9 -0.131 1.028 2.410
H10 0.008 1.455 -1.828
H11 -0.235 0.193 -2.833
H12 0.271 -1.400 -1.306
H13 1.492 -0.183 -0.934
H14 -0.062 -1.348 2.152
H15 -0.016 -2.255 0.799
H16 -1.771 0.166 -0.481

Bonds of each atom but hydrogen, with their lengths:
N1: C2 1.460, H10 1.011, H11 1.009
C2: N1 1.460, C3 1.534, H12 1.090, H13 1.090
C3: C2 1.534, N4 1.430, O5 1.404, C6 1.538
N4: C3 1.430, H14 1.013, H15 1.010
O5: C3 1.404, H16 0.971
C6: C3 1.538, F7 1.334, F8 1.341, F9 1.334
F7: C6 1.334
F8: C6 1.341
F9: C6 1.334

SMILES: NC[C@](N)(O)C(F)(F)F

Positions:
C1 -2.769 0.736 1.075
C2 -1.932 0.394 0.279
C3 -0.867 -0.021 -0.630
C4 0.346 -0.566 0.133
C5 1.553 -0.767 -0.771
N6 2.283 0.519 -0.665
N7 1.885 1.138 0.339
N8 0.922 0.424 1.039
H9 -3.522 1.035 1.761
H10 -1.238 -0.788 -1.311
H11 -0.551 0.830 -1.237
H12 0.076 -1.462 0.685
H13 1.309 -0.967 -1.811
H14 2.217 -1.550 -0.402
H15 0.286 1.047 1.515

Bonds of each atom but hydrogen, with their lengths:
C1: C2 1.205, H9 1.062
C2: C1 1.205, C3 1.460
C3: C2 1.460, C4 1.533, H10 1.091, H11 1.092
C4: C3 1.533, C5 1.521, N8 1.460, H12 1.086
C5: C4 1.521, N6 1.483, H13 1.087, H14 1.091
N6: C5 1.483, N7 1.245
N7: N6 1.245, N8 1.388
N8: C4 1.460, N7 1.388, H15 1.010

Double bond: N6=N7
Triple bond: C1#C2

SMILES: C#CC[C@H]1CN=NN1

Positions:
C1 0.185 3.099 1.591
S2 -1.038 1.848 1.216
N3 -0.038 0.764 0.414
C4 -0.570 -0.315 -0.039
C5 0.263 -1.273 -0.731
C6 -0.236 -2.420 -1.226
C7 0.580 -3.371 -1.906
N8 1.227 -4.156 -2.462
H9 0.600 3.507 0.675
H10 0.970 2.683 2.215
H11 -0.340 3.881 2.136
H12 -1.631 -0.549 0.073
H13 1.312 -1.030 -0.835
H14 -1.283 -2.667 -1.122

Bonds of each atom but hydrogen, with their lengths:
C1: S2 1.789, H9 1.085, H10 1.086, H11 1.088
S2: C1 1.789, N3 1.679
N3: S2 1.679, C4 1.285
C4: N3 1.285, C5 1.446, H12 1.092
C5: C4 1.446, C6 1.345, H13 1.082
C6: C5 1.345, C7 1.426, H14 1.081
C7: C6 1.426, N8 1.159
N8: C7 1.159

Double bonds: N3=C4, C5=C6
Triple bond: C7#N8

SMILES: CS/N=C/C=C/C#N

Positions:
C1 -3.436 0.320 -1.638
C2 -2.193 -0.157 -1.565
C3 -1.099 0.472 -0.761
C4 -0.849 -0.326 0.514
O5 -2.008 -0.343 1.338
C6 0.248 0.270 1.392
O7 0.345 -0.472 2.594
C8 1.580 0.233 0.715
C9 2.370 -0.860 0.490
C10 3.558 -0.542 -0.222
C11 3.647 0.787 -0.523
S12 2.294 1.652 0.067
H13 -3.709 1.244 -1.143
H14 -4.202 -0.185 -2.209
H15 -1.949 -1.082 -2.076
H16 -1.374 1.493 -0.485
H17 -0.175 0.511 -1.340
H18 -0.555 -1.352 0.262
H19 -2.764 -0.552 0.783
H20 -0.030 1.309 1.607
H21 -0.561 -0.612 2.891
H22 2.114 -1.847 0.845
H23 4.314 -1.264 -0.491
H24 4.433 1.301 -1.048

Bonds of each atom but hydrogen, with their lengths:
C1: C2 1.333, H13 1.083, H14 1.081
C2: C1 1.333, C3 1.496, H15 1.085
C3: C2 1.496, C4 1.525, H16 1.093, H17 1.091
C4: C3 1.525, O5 1.422, C6 1.526, H18 1.097
O5: C4 1.422, H19 0.961
C6: C4 1.526, O7 1.416, C8 1.495, H20 1.097
O7: C6 1.416, H21 0.964
C8: C6 1.495, C9 1.367, S12 1.716
C9: C8 1.367, C10 1.421, H22 1.080
C10: C9 1.421, C11 1.366, H23 1.079
C11: C10 1.366, S12 1.711, H24 1.076
S12: C8 1.716, C11 1.711

Double bond: C1=C2
Aromatic bonds: C8:C9, C8:S12, C9:C10, C10:C11, C11:S12

SMILES: C=CC[C@H](O)[C@@H](O)c1cccs1